Calculated positions (Å), relaxed positions (Å), forces (eV/Å, ±0.009) and work on the way back, half of force times distance (eV), distorted molecules. Atoms in the order of the SMILES, hydrogens last

O=C[C@H](Cc1ccc(C(F)(F)F)cc1)[C@@H]1CO1

atom  x (Å)   y (Å)   z (Å)   x0 (Å)  y0 (Å)  z0 (Å)  Fx (eV/Å)  Fy (eV/Å)  Fz (eV/Å)  work (eV)
O1    -3.006  -1.052  0.762   -3.006  -1.052  0.762   -0.008     0.004      0.008      0.000
C2    -2.637  -1.209  -0.375  -2.637  -1.209  -0.375  0.011      0.020      0.040      0.000
C3    -1.291  -1.777  -0.770  -1.291  -1.777  -0.770  0.187      -0.135     -0.051     0.000
C4    -0.292  -1.842  0.392   -0.292  -1.842  0.392   2.475      -2.008     -0.956     0.000
C5    0.294   -0.506  0.767   0.294   -0.506  0.767   0.162      -0.165     -0.105     0.000
C6    1.450   -0.047  0.133   1.450   -0.047  0.133   0.041      0.065      -0.013     0.000
C7    1.994   1.192   0.448   1.994   1.192   0.448   -0.041     -0.043     -0.024     0.000
C8    1.379   1.985   1.410   1.379   1.985   1.410   0.026      0.055      0.020      0.000
C9    1.984   3.304   1.788   1.984   3.304   1.788   -0.036     -0.027     -0.025     0.000
F10   2.853   3.181   2.801   2.853   3.181   2.801   0.014      -0.001     0.016      0.000
F11   2.653   3.858   0.770   2.653   3.858   0.770   -0.003     0.000      0.008      0.000
F12   1.055   4.184   2.180   1.055   4.184   2.180   0.012      0.003      0.000      0.000
C13   0.233   1.540   2.057   0.233   1.540   2.057   -0.030     0.026      0.017      0.000
C14   -0.306  0.301   1.734   -0.306  0.301   1.734   -0.043     -0.042     0.019      0.000
C15   -0.754  -1.049  -1.973  -0.754  -1.049  -1.973  0.020      -0.022     -0.035     0.000
C16   -1.006  -1.523  -3.334  -1.006  -1.523  -3.334  0.000      0.002      0.009      0.000
O17   0.259   -1.743  -2.702  0.259   -1.743  -2.702  -0.027     0.022      0.013      0.000
H18   -3.305  -0.960  -1.219  -3.305  -0.960  -1.219  0.006      -0.011     -0.001     0.000
H19   -1.504  -2.804  -1.095  -1.504  -2.804  -1.095  -0.005     0.014      -0.001     0.000
H20   0.676   -2.646  0.033   0.515   -2.512  0.094   -2.914     2.396      1.085      0.428
H21   -0.794  -2.281  1.252   -0.794  -2.281  1.252   0.125      -0.135     -0.024     0.000
H22   1.923   -0.663  -0.621  1.923   -0.663  -0.621  -0.005     -0.015     0.016      0.000
H23   2.884   1.540   -0.053  2.884   1.540   -0.053  0.017      0.005      -0.004     0.000
H24   -0.241  2.160   2.805   -0.241  2.160   2.805   0.014      -0.017     -0.019     0.000
H25   -1.205  -0.042  2.225   -1.205  -0.042  2.225   -0.001     0.002      0.009      0.000
H26   -0.545  0.007   -1.837  -0.545  0.007   -1.837  0.005      0.007      0.004      0.000
H27   -0.988  -0.821  -4.156  -0.988  -0.821  -4.156  -0.006     -0.003     -0.001     0.000
H28   -1.600  -2.417  -3.480  -1.600  -2.417  -3.480  0.003      0.002      -0.004     0.000

Sum of the work: 0.428 eV. Energy above the relaxed shape: 0.528 eV

COC(=O)CC(=O)[C@H](O)C(C)=O

atom  x (Å)   y (Å)   z (Å)   x0 (Å)  y0 (Å)  z0 (Å)  Fx (eV/Å)  Fy (eV/Å)  Fz (eV/Å)  work (eV)
C1    1.252   2.407   2.119   1.280   2.418   2.109   1.042      2.206      2.890      0.012
O2    1.394   1.058   2.048   1.423   0.993   2.013   -0.055     -2.208     -0.802     0.085
C3    0.509   0.507   1.253   0.486   0.394   1.279   -2.439     -3.203     -0.797     0.199
O4    -0.458  1.027   0.672   -0.418  0.977   0.731   2.609      -0.542     1.332      0.105
C5    0.709   -1.114  1.295   0.663   -1.099  1.234   -1.598     2.778      -3.766     0.172
C6    -0.065  -1.678  0.053   -0.160  -1.666  0.101   -4.525     -2.826     3.957      0.293
O7    -1.049  -2.484  0.264   -1.061  -2.450  0.280   3.392      2.453      -0.723     0.016
C8    0.160   -1.240  -1.300  0.196   -1.207  -1.308  2.917      2.480      -1.455     0.099
O9    1.489   -0.664  -1.337  1.494   -0.694  -1.362  -0.422     -0.194     -0.475     0.008
C10   -0.765  -0.135  -1.852  -0.790  -0.166  -1.862  -1.053     -0.720     0.330      0.023
C11   -2.211  -0.428  -1.667  -2.257  -0.395  -1.703  0.173      1.566      -2.752     0.071
O12   -0.331  0.811   -2.459  -0.313  0.786   -2.438  0.454      -0.218     0.235      0.009
H13   1.330   2.829   1.169   1.330   2.865   1.120   -0.172     0.930      -1.478     0.053
H14   0.306   2.638   2.625   0.328   2.669   2.569   0.329      0.363      -0.262     0.017
H15   2.141   2.714   2.730   2.106   2.750   2.726   -1.070     0.193      -0.443     0.023
H16   0.291   -1.497  2.172   0.310   -1.530  2.169   -0.437     -0.649     1.244      0.005
H17   1.718   -1.310  1.102   1.718   -1.333  1.101   1.625      -0.293     0.338      0.003
H18   0.067   -2.071  -1.987  0.085   -2.094  -1.943  -0.010     -0.350     -0.160     0.000
H19   1.398   0.156   -1.868  1.416   0.117   -1.890  -0.003     -0.553     0.247      0.008
H20   -2.501  -0.155  -0.722  -2.523  -0.151  -0.675  -0.547     0.245      2.538      0.066
H21   -2.428  -1.442  -1.881  -2.513  -1.439  -1.867  -0.302     -0.946     -0.028     0.011
H22   -2.754  0.264   -2.331  -2.798  0.255   -2.383  0.093      -0.511     0.028      0.000

Sum of the work: 1.278 eV. Energy above the relaxed shape: 1.298 eV

CC#C/C=C/CO

atom  x (Å)   y (Å)   z (Å)   x0 (Å)  y0 (Å)  z0 (Å)  Fx (eV/Å)  Fy (eV/Å)  Fz (eV/Å)  work (eV)
C1    3.287   -1.574  0.117   3.287   -1.574  0.117   -0.010     0.005      -0.001     0.000
C2    2.078   -0.758  0.072   2.078   -0.758  0.072   0.043      -0.030     0.002      0.000
C3    1.071   -0.091  0.037   1.071   -0.091  0.037   -0.115     0.282      -0.057     0.000
C4    -0.097  0.724   -0.018  -0.097  0.724   -0.018  0.585      3.332      -0.923     0.000
C5    -1.332  0.285   0.259   -1.332  0.285   0.259   0.023      0.352      -0.092     0.000
C6    -2.538  1.161   0.183   -2.538  1.161   0.183   -0.039     -0.018     -0.005     0.000
O7    -3.493  0.668   -0.749  -3.493  0.668   -0.749  0.005      0.000      0.000      0.000
H8    3.985   -1.185  0.856   3.985   -1.185  0.856   0.001      0.002      0.008      0.000
H9    3.784   -1.577  -0.851  3.784   -1.577  -0.851  0.005      0.003      -0.012     0.000
H10   3.048   -2.602  0.380   3.048   -2.602  0.380   -0.005     -0.007     0.007      0.000
H11   0.073   1.970   -0.353  0.045   1.763   -0.298  -0.544     -3.883     1.051      0.438
H12   -1.490  -0.752  0.529   -1.490  -0.752  0.529   0.047      -0.018     0.002      0.000
H13   -2.240  2.185   -0.061  -2.240  2.185   -0.061  0.016      -0.026     0.003      0.000
H14   -3.057  1.181   1.140   -3.057  1.181   1.140   -0.012     -0.001     0.010      0.000
H15   -3.051  0.574   -1.595  -3.051  0.574   -1.595  0.001      0.005      0.009      0.000

Sum of the work: 0.438 eV. Energy above the relaxed shape: 0.540 eV